Computed electron affinities of radicals (gas phase, 298.15 K, from a machine-learned potential, ±0.5 kcal/mol)

radical: anion, electron affinity (kcal/mol)
CC(C)(C)CC#CC[O]: CC(C)(C)CC#CC[O-], 48.1